**Electron affinities of radicals (computed, gas phase, 298.15 K, ±2 kJ/mol)**

radical: anion | electron affinity (kJ/mol)
- COc1ccc(C=C[NH])cc1: COc1ccc(C=C[NH-])cc1 | 142
- C=CC(O)[CH]C#N: C=CC(O)[CH-]C#N | 198
- [CH2]C(=O)Oc1ccc2nc(CO)[nH]c2c1: [CH2-]C(=O)Oc1ccc2nc(CO)[nH]c2c1 | 226
- [O]CCSc1nnsn1: [O-]CCSc1nnsn1 | 243
- C=CC([O])CC#N: C=CC([O-])CC#N | 271
- N#CCCC(C[S])C(F)(F)F: N#CCCC(C[S-])C(F)(F)F | 275
- CC(=O)Oc1ccc2nc(C[O])[nH]c2c1: CC(=O)Oc1ccc2nc(C[O-])[nH]c2c1 | 280
- CC(=O)Oc1ccc2c(c1)[N]C(CO)=N2: CC(=O)Oc1ccc2nc(CO)[n-]c2c1 | 345